# Bond dissociation enthalpy by substituent, calculated (gas phase, 298.15 K, ±0.02 eV)

substituent	molecule	product	bond dissociation enthalpy (eV)
aminomethyl	NCC(N)CC1CCC1	NCC(N)[CH]C1CCC1 + [H]	4.248
H	NCCC1CCC1	NC[CH]C1CCC1 + [H]	4.270
4-fluorophenyl	NC(CC1CCC1)c1ccc(F)cc1	NC([CH]C1CCC1)c1ccc(F)cc1 + [H]	4.271
4-aminophenyl	Nc1ccc(C(N)CC2CCC2)cc1	Nc1ccc(C(N)[CH]C2CCC2)cc1 + [H]	4.299
chloromethyl	NC(CCl)CC1CCC1	NC([CH]C1CCC1)CCl + [H]	4.299
vinyl	C=CC(N)CC1CCC1	C=CC(N)[CH]C1CCC1 + [H]	4.303

substituent	molecule	product	bond dissociation enthalpy (eV)
4-methylphenyl	CCCOC(=S)Cc1ccc(C)cc1	CCCO[C]=S + [CH2]c1ccc(C)cc1	3.357
cyano	CCCOC(=S)CC#N	CCCO[C]=S + [CH2]C#N	3.451
acetamido	CCCOC(=S)CNC(C)=O	CCCO[C]=S + [CH2]NC(C)=O	3.619
trifluoromethoxy	CCCOC(=S)COC(F)(F)F	CCCO[C]=S + [CH2]OC(F)(F)F	3.754
trifluoromethyl	CCCOC(=S)CC(F)(F)F	CCCO[C]=S + [CH2]C(F)(F)F	3.853
H	CCCOC(C)=S	CCCO[C]=S + [CH3]	3.901
isopropyl	CCCOC(=S)CC(C)C	CCCO[C]=S + [CH2]C(C)C	3.910

substituent	molecule	product	bond dissociation enthalpy (eV)
phenyl	CC(C)(Cc1ccccc1)C(N)=O	C[C](C)C(N)=O + [CH2]c1ccccc1	3.025
ethynyl	C#CCC(C)(C)C(N)=O	C#C[CH2] + C[C](C)C(N)=O	3.042
methylthio	CSCC(C)(C)C(N)=O	[CH2]SC + C[C](C)C(N)=O	3.153
dimethylamino	CN(C)CC(C)(C)C(N)=O	[CH2]N(C)C + C[C](C)C(N)=O	3.168
cyano	CC(C)(CC#N)C(N)=O	C[C](C)C(N)=O + [CH2]C#N	3.249
mercapto	CC(C)(CS)C(N)=O	C[C](C)C(N)=O + [CH2]S	3.287
amino	CC(C)(CN)C(N)=O	C[C](C)C(N)=O + [CH2]N	3.302
acetyl	CC(=O)CC(C)(C)C(N)=O	[CH2]C(C)=O + C[C](C)C(N)=O	3.308
acetamido	CC(=O)NCC(C)(C)C(N)=O	[CH2]NC(C)=O + C[C](C)C(N)=O	3.385
isopropyl	CC(C)CC(C)(C)C(N)=O	[CH2]C(C)C + C[C](C)C(N)=O	3.437
methyl	CCC(C)(C)C(N)=O	[CH2]C + C[C](C)C(N)=O	3.452
methoxy	COCC(C)(C)C(N)=O	[CH2]OC + C[C](C)C(N)=O	3.461
ethyl	CCCC(C)(C)C(N)=O	[CH2]CC + C[C](C)C(N)=O	3.469
H	CC(C)(C)C(N)=O	[CH3] + C[C](C)C(N)=O	3.480
hydroxy	CC(C)(CO)C(N)=O	C[C](C)C(N)=O + [CH2]O	3.485
aminomethyl	CC(C)(CCN)C(N)=O	C[C](C)C(N)=O + [CH2]CN	3.500
bromo	CC(C)(CBr)C(N)=O	C[C](C)C(N)=O + [CH2]Br	3.521
nitro	CC(C)(C[N+](=O)[O-])C(N)=O	C[C](C)C(N)=O + [CH2][N+](=O)[O-]	3.547
fluoro	CC(C)(CF)C(N)=O	C[C](C)C(N)=O + [CH2]F	3.638
methylsulfonyl	CC(C)(CS(C)(=O)=O)C(N)=O	C[C](C)C(N)=O + [CH2]S(C)(=O)=O	3.674